## Calculated deprotonation enthalpies of C#Cc1ccc(C#N)s1 (gas phase, 298.15 K, ±0.02 eV)

| ion formed | atom | deprotonation enthalpy (eV) |
| --- | --- | --- |
| [C-]#Cc1ccc(C#N)s1 | C | 15.436 |